Tautomeric equilibria (computed, gas phase, 298.15 K, machine-learned potential, ±2 kJ/mol):

tautomer A: tautomer B | ΔH (A to B) (kJ/mol) | ΔG (A to B) (kJ/mol) | B at equilibrium (%)
- NC(=O)C1CCN(C2CC2)C(=O)C1: N=C(O)C1C=C(O)N(C2CC2)CC1 | 132.8 | 134.6 | <1
- NC(=O)C1CCN(C2CC2)C(=O)C1: N=C(O)C1CCN(C2CC2)C(=O)C1 | 50.5 | 51.0 | <1
- NC(=O)C1CCN(C2CC2)C(=O)C1: NC(O)=C1CCN(C2CC2)C(=O)C1 | 100.1 | 99.2 | <1
- NC(=O)C1CCN(C2CC2)C(=O)C1: NC(O)=C1C=C(O)N(C2CC2)CC1 | 170.0 | 170.5 | <1